Bond lengths and angles, calculated (isolated molecules, atoms numbered as in the SMILES, hydrogens last)

C=C(CO/C=C/c1ccc(F)cc1)[Si](C)(C)C

bond,length (Å)
C1=C2,1.339
C2-C3,1.508
C3-O4,1.427
O4-C5,1.354
C5=C6,1.339
C6-C7,1.467
C7:C8,1.398
C8:C9,1.390
C9:C10,1.381
C10-F11,1.345
C10:C12,1.384
C12:C13,1.388
C2-Si14,1.882
Si14-C15,1.866
Si14-C16,1.868
Si14-C17,1.868
C13:C7,1.400

angle,value (degrees)
C1-C2-C3,118.9
C1-C2-Si14,122.0
C3-C2-Si14,119.0
C2-C3-O4,113.2
C3-O4-C5,117.0
O4-C5-C6,127.9
C5-C6-C7,123.3
C6-C7-C8,119.0
C6-C7-C13,123.0
C8-C7-C13,117.9
C7-C8-C9,121.6
C8-C9-C10,118.5
C9-C10-F11,119.1
C9-C10-C12,122.0

Fc1cccc2nsnc12

bond,length (Å)
F1-C2,1.332
C2:C3,1.359
C3:C4,1.427
C4:C5,1.366
C5:C6,1.419
C6:N7,1.345
N7:S8,1.607
S8:N9,1.608
N9:C10,1.341
C10:C2,1.418
C10:C6,1.432

angle,value (degrees)
F1-C2-C3,121.2
F1-C2-C10,118.8
C3-C2-C10,120.0
C2-C3-C4,120.3
C3-C4-C5,122.3
C4-C5-C6,117.7
C5-C6-N7,126.5
C5-C6-C10,120.9
N7-C6-C10,112.5
C6-N7-S8,106.2
N7-S8-N9,101.7
S8-N9-C10,105.5
N9-C10-C2,127.1
N9-C10-C6,114.1

CO/C=C(/C)CCO

bond,length (Å)
C1-O2,1.417
O2-C3,1.371
C3=C4,1.333
C4-C5,1.498
C4-C6,1.506
C6-C7,1.525
C7-O8,1.416

angle,value (degrees)
C1-O2-C3,113.9
O2-C3-C4,121.4
C3-C4-C5,120.3
C3-C4-C6,122.1
C5-C4-C6,117.6
C4-C6-C7,112.9
C6-C7-O8,112.9